## Conformers, calculated (gas phase, atoms numbered as in the SMILES, hydrogens last, machine-learned potential, ±0.1 kcal/mol)

### C=C[C@@H](S/C=C/B(O)O)C(N)=O

| conformer | shape | energy above the lowest (kcal/mol) |
| --- | --- | --- |
| 1 | C1-C2-C3-S4 119°; C2-C3-S4-C5 178°; C3-S4-C5-C6 -177°; C5-C6-B7-O8 -1°; C6-B7-O8-H19 180° | 0.00 |
| 2 | C1-C2-C3-S4 116°; C2-C3-S4-C5 -70°; C3-S4-C5-C6 -171°; C5-C6-B7-O8 -2°; C6-B7-O8-H19 180° | 1.21 |
| 3 | C1-C2-C3-S4 111°; C2-C3-S4-C5 67°; C3-S4-C5-C6 -172°; C5-C6-B7-O8 11°; C6-B7-O8-H19 4° | 2.48 |
| 4 | C1-C2-C3-S4 110°; C2-C3-S4-C5 65°; C3-S4-C5-C6 -166°; C5-C6-B7-O8 -171°; C6-B7-O8-H19 1° | 2.49 |
| 5 | C1-C2-C3-S4 110°; C2-C3-S4-C5 68°; C3-S4-C5-C6 -175°; C5-C6-B7-O8 -169°; C6-B7-O8-H19 1° | 2.50 |

### C=C[C@@H](S/C=C/B(O)O)[N+](=O)[O-]

| conformer | shape | energy above the lowest (kcal/mol) |
| --- | --- | --- |
| 1 | C1-C2-C3-S4 119°; C2-C3-S4-C5 -170°; C3-S4-C5-C6 -167°; C5-C6-B7-O8 4°; C6-B7-O8-H19 -178° | 0.00 |
| 2 | C1-C2-C3-S4 -113°; C2-C3-S4-C5 -165°; C3-S4-C5-C6 179°; C5-C6-B7-O8 -15°; C6-B7-O8-H19 -5° | 2.05 |
| 3 | C1-C2-C3-S4 117°; C2-C3-S4-C5 51°; C3-S4-C5-C6 -158°; C5-C6-B7-O8 -2°; C6-B7-O8-H19 -180° | 2.55 |